Computed effects of one substituent (isolated molecules, 298.15 K, ±0.5 kcal/mol):

**Bond dissociation enthalpy**

substituent: molecule | product | bond dissociation enthalpy (kcal/mol)
- H: CS(=O)(=O)C1C=CCC1 | CS(=O)(=O)[C]1C=CCC1 + [H] | 85.5
- fluoromethyl: CS(=O)(=O)C1CCC=C1CF | CS(=O)(=O)[C]1CCC=C1CF + [H] | 86.3
- 4-aminophenyl: CS(=O)(=O)C1CCC=C1c1ccc(N)cc1 | CS(=O)(=O)[C]1CCC=C1c1ccc(N)cc1 + [H] | 87.3
- trifluoromethyl: CS(=O)(=O)C1CCC=C1C(F)(F)F | CS(=O)(=O)[C]1CCC=C1C(F)(F)F + [H] | 89.1
- cyano: CS(=O)(=O)C1CCC=C1C#N | CS(=O)(=O)[C]1CCC=C1C#N + [H] | 90.1
- formyl: CS(=O)(=O)C1CCC=C1C=O | CS(=O)(=O)[C]1CCC=C1C=O + [H] | 91.2

**Deprotonation enthalpy**

substituent: molecule | product | deprotonation enthalpy (kcal/mol)
- cyano: CC(C#N)CCS(C)(=O)=O | CC(C#N)C[CH-]S(C)(=O)=O | 356.9
- nitrooxy: CC(CCS(C)(=O)=O)O[N+](=O)[O-] | CC(C[CH-]S(C)(=O)=O)O[N+](=O)[O-] | 357.0
- acetamido: CC(=O)NC(C)CCS(C)(=O)=O | CC(=O)NC(C)C[CH-]S(C)(=O)=O | 357.9
- trifluoromethyl: CC(CCS(C)(=O)=O)C(F)(F)F | CC(C[CH-]S(C)(=O)=O)C(F)(F)F | 359.3
- chloro: CC(Cl)CCS(C)(=O)=O | CC(Cl)C[CH-]S(C)(=O)=O | 360.2
- fluoro: CC(F)CCS(C)(=O)=O | CC(F)C[CH-]S(C)(=O)=O | 362.3
- acetyl: CC(=O)C(C)CCS(C)(=O)=O | CC(=O)C(C)C[CH-]S(C)(=O)=O | 362.5
- acetoxy: CC(=O)OC(C)CCS(C)(=O)=O | CC(=O)OC(C)C[CH-]S(C)(=O)=O | 363.0
- benzyl: CC(CCS(C)(=O)=O)Cc1ccccc1 | CC(C[CH-]S(C)(=O)=O)Cc1ccccc1 | 363.5
- aminomethyl: CC(CN)CCS(C)(=O)=O | CC(CN)C[CH-]S(C)(=O)=O | 365.7
- isopropyl: CC(C)C(C)CCS(C)(=O)=O | CC(C)C(C)C[CH-]S(C)(=O)=O | 366.3
- methyl: CC(C)CCS(C)(=O)=O | CC(C)C[CH-]S(C)(=O)=O | 367.2

**Proton affinity**

substituent: molecule | product | proton affinity (kcal/mol)
- nitro: CC(C)c1nc([N+](=O)[O-])cs1 | CC(C)c1[nH+]c([N+](=O)[O-])cs1 | 209.7
- chloro: CC(C)c1nc(Cl)cs1 | CC(C)c1[nH+]c(Cl)cs1 | 216.9
- bromo: CC(C)c1nc(Br)cs1 | CC(C)c1[nH+]c(Br)cs1 | 217.9
- carbamoyl: CC(C)c1nc(C(N)=O)cs1 | CC(C)c1[nH+]c(C(N)=O)cs1 | 220.5
- H: CC(C)c1nccs1 | CC(C)c1[nH+]ccs1 | 222.8
- acetoxy: CC(=O)Oc1csc(C(C)C)n1 | CC(=O)Oc1csc(C(C)C)[nH+]1 | 223.9
- vinyl: C=Cc1csc(C(C)C)n1 | C=Cc1csc(C(C)C)[nH+]1 | 224.0
- methoxy: COc1csc(C(C)C)n1 | COc1csc(C(C)C)[nH+]1 | 224.8
- methoxycarbonyl: COC(=O)c1csc(C(C)C)n1 | COC(=O)c1csc(C(C)C)[nH+]1 | 224.9
- dimethylamino: CC(C)c1nc(N(C)C)cs1 | CC(C)c1[nH+]c(N(C)C)cs1 | 227.2
- acetamido: CC(=O)Nc1csc(C(C)C)n1 | CC(=O)Nc1csc(C(C)C)[nH+]1 | 227.2
- isopropyl: CC(C)c1csc(C(C)C)n1 | CC(C)c1csc(C(C)C)[nH+]1 | 227.3